Distorted molecules, computed positions (Å), displacements from the relaxed shape (Å), forces (eV/Å, ±0.009) and work on the way back, half of force times distance (eV). Atoms in the order of the SMILES, hydrogens last

CC#C/C=C/c1cccc(C2CC2)c1:

atom x y z dx dy dz Fx Fy Fz work
C1 0.441 5.459 3.564 0.057 -0.055 -0.028 1.540 4.190 -0.036 0.071
C2 0.292 4.435 2.641 0.070 -0.102 0.118 -1.264 -3.277 -6.166 0.241
C3 0.035 3.776 1.579 -0.056 0.059 -0.063 1.583 5.276 8.075 0.143
C4 -0.097 2.927 0.619 -0.028 0.145 0.036 0.250 -8.682 -3.169 0.690
C5 0.038 1.465 0.680 -0.002 0.013 -0.076 0.133 4.288 6.945 0.236
C6 0.011 0.414 -0.169 0.120 -0.017 0.112 -2.517 -1.029 -7.462 0.560
C7 -0.426 0.667 -1.729 -0.003 -0.061 -0.118 1.862 3.102 6.970 0.509
C8 -0.534 -0.358 -2.575 0.011 -0.064 -0.034 -1.033 8.144 -1.837 0.235
C9 -0.286 -1.507 -2.190 0.072 0.114 -0.022 0.149 -14.586 2.605 0.855
C10 -0.172 -1.929 -0.805 -0.124 0.017 0.043 1.943 0.003 -0.012 0.121
C11 0.160 -3.424 -0.317 0.004 -0.079 0.086 0.482 5.940 -7.124 0.540
C12 -0.615 -4.400 -0.844 0.029 0.069 0.172 -4.064 -5.396 -5.190 0.691
C13 0.999 -4.238 -1.430 0.181 0.111 -0.115 -5.144 -0.014 6.415 0.835
C14 0.068 -0.933 0.177 -0.003 -0.024 0.101 0.239 0.060 -1.235 0.063
H15 -0.134 5.214 4.370 0.006 0.022 -0.121 -1.239 -0.538 2.703 0.173
H16 -0.025 6.508 3.238 -0.011 0.026 -0.055 1.296 -2.172 0.254 0.042
H17 1.523 5.582 3.891 0.086 -0.060 0.050 -1.361 0.083 -0.357 0.070
H18 -0.164 3.182 -0.360 0.122 -0.010 0.036 -0.392 1.606 -2.732 0.081
H19 0.111 1.106 1.841 -0.150 0.020 0.089 0.047 0.834 -2.633 0.112
H20 -0.495 1.771 -1.914 0.080 0.020 0.010 -0.236 -1.416 -0.464 0.026
H21 -0.750 0.002 -3.500 0.038 0.059 0.067 -0.580 -0.077 -3.038 0.115
H22 -0.426 -2.539 -2.962 0.033 -0.139 -0.049 0.523 3.275 2.037 0.269
H23 0.411 -3.276 0.602 0.030 0.172 -0.047 1.960 -0.259 5.504 0.122
H24 -1.408 -4.215 -1.786 -0.063 -0.017 0.007 2.154 0.123 2.794 0.059
H25 -1.025 -5.373 -0.333 -0.057 -0.108 0.032 1.502 1.911 -0.713 0.157
H26 1.448 -4.935 -0.843 -0.043 0.129 0.026 2.086 -2.044 0.552 0.170
H27 1.208 -4.018 -2.380 0.100 -0.022 -0.086 0.456 1.207 -3.172 -0.146
H28 0.496 -1.133 1.143 0.183 0.013 0.037 -0.374 -0.552 0.490 0.029

Sum of the work: 7.070 eV. Energy above the relaxed shape: 7.460 eV

C=C/C=C/CCl:

atom x y z dx dy dz Fx Fy Fz work
C1 -2.646 -0.029 -0.127 0.034 0.016 -0.110 -6.114 -1.072 1.582 0.200
C2 -1.469 0.004 -0.675 0.000 -0.088 -0.105 -0.422 1.055 0.737 0.085
C3 -0.393 -0.014 0.266 -0.160 -0.002 0.081 4.709 0.386 -10.572 0.805
C4 0.852 0.025 -0.404 -0.131 -0.122 -0.051 -4.761 2.168 -2.428 -0.242
C5 2.034 0.088 0.241 -0.201 0.025 -0.198 6.936 0.601 8.233 1.505
Cl6 3.033 -1.370 -0.202 -0.246 -0.095 -0.046 0.217 0.057 -0.185 0.025
H7 -2.631 -0.260 0.966 0.159 -0.016 -0.074 -0.459 0.307 -0.924 0.005
H8 -3.808 -0.010 -0.571 -0.227 -0.047 0.035 3.634 0.129 0.762 0.402
H9 -1.363 0.313 -1.685 0.016 0.022 -0.054 0.662 -0.258 -0.715 -0.022
H10 -0.305 -0.097 1.207 0.016 0.128 -0.039 -0.534 -0.764 6.856 0.187
H11 1.028 0.313 -1.503 -0.059 -0.034 -0.090 -1.231 -0.943 1.346 0.008
H12 1.886 -0.093 1.533 -0.147 0.044 0.046 0.234 0.517 -3.603 0.089
H13 2.897 1.010 0.325 0.060 0.048 -0.023 -2.871 -2.183 -1.087 0.126

Sum of the work: 3.173 eV. Energy above the relaxed shape: 3.321 eV

C=CC/C(CN)=N\O:

atom x y z dx dy dz Fx Fy Fz work
C1 -0.891 -0.755 2.566 0.009 -0.002 0.038 -0.999 -0.225 -3.197 0.065
C2 -1.236 -0.576 1.236 -0.001 -0.010 -0.018 1.043 0.109 3.429 0.032
C3 -0.898 0.641 0.482 -0.015 -0.024 0.014 0.444 0.753 -1.112 0.020
C4 0.089 0.319 -0.639 0.011 -0.005 -0.001 -1.702 -0.538 -0.748 0.008
C5 1.520 0.537 -0.383 -0.027 -0.015 0.000 1.211 -0.322 0.384 0.014
N6 2.459 0.105 -1.417 -0.020 -0.014 -0.015 0.359 0.862 1.661 0.022
N7 -0.282 -0.171 -1.781 -0.023 -0.002 -0.016 1.033 0.540 1.218 0.022
O8 -1.661 -0.342 -1.840 -0.005 -0.002 0.012 -0.099 0.558 1.428 -0.008
H9 -0.354 0.018 3.055 0.003 0.017 -0.029 0.297 0.385 0.621 0.005
H10 -1.148 -1.685 3.049 0.017 -0.025 -0.002 0.108 0.112 0.230 0.001
H11 -1.727 -1.341 0.714 0.049 -0.008 0.001 -0.661 -0.923 -0.611 0.013
H12 -0.432 1.394 1.103 -0.012 -0.007 -0.024 0.157 0.064 0.418 0.006
H13 -1.777 1.122 0.042 0.005 0.021 0.009 0.018 -0.287 -0.004 0.003
H14 1.787 0.075 0.596 -0.009 0.014 0.035 -0.170 -0.087 -0.675 0.012
H15 1.683 1.585 -0.165 -0.004 -0.037 0.040 -0.008 0.440 -0.208 0.012
H16 2.386 -0.863 -1.555 0.003 0.016 -0.014 -0.117 -1.529 -0.027 0.012
H17 2.226 0.493 -2.288 0.005 -0.041 0.001 -0.431 0.779 -1.124 0.018
H18 -1.738 -0.683 -2.699 0.022 -0.002 0.044 -0.481 -0.691 -1.683 0.042

Sum of the work: 0.298 eV. Energy above the relaxed shape: 0.293 eV

C=C[C@@H](N/C=C\C=O)C(F)(F)F:

atom x y z dx dy dz Fx Fy Fz work
C1 2.457 0.307 0.856 0.000 0.000 0.000 0.006 0.003 -0.007 0.000
C2 1.836 1.183 0.073 0.000 0.000 0.000 0.022 -0.004 -0.006 0.000
C3 0.501 0.937 -0.579 0.000 0.000 0.000 -0.081 -0.022 0.453 0.000
N4 -0.145 -0.247 -0.099 0.000 0.000 0.000 0.054 0.050 0.003 0.000
C5 -0.882 -1.055 -0.879 0.000 0.000 0.000 -0.034 -0.065 -0.043 0.000
C6 -1.589 -2.127 -0.419 0.000 0.000 0.000 -0.005 0.035 -0.034 0.000
C7 -1.616 -2.463 0.976 0.000 0.000 0.000 0.042 0.017 0.054 0.000
O8 -1.002 -1.852 1.853 0.000 0.000 0.000 -0.026 -0.024 -0.042 0.000
C9 -0.408 2.151 -0.398 0.000 0.000 0.000 -0.634 0.723 1.950 0.000
F10 -1.570 1.974 -1.031 0.000 0.000 0.000 0.318 0.137 0.576 0.000
F11 0.163 3.249 -0.908 0.000 0.000 0.000 -0.285 -0.311 0.525 0.000
F12 -0.702 2.413 1.013 -0.026 0.024 0.128 0.703 -0.628 -3.454 0.238
H13 3.419 0.549 1.285 0.000 0.000 0.000 -0.012 -0.005 -0.002 0.000
H14 2.035 -0.660 1.088 0.000 0.000 0.000 -0.003 0.004 0.001 0.000
H15 2.287 2.142 -0.142 0.000 0.000 0.000 -0.001 0.007 0.001 0.000
H16 0.636 0.847 -1.660 0.000 0.000 0.000 -0.052 0.065 0.001 0.000
H17 -0.193 -0.448 0.898 0.000 0.000 0.000 -0.008 0.023 0.006 0.000
H18 -0.879 -0.815 -1.936 0.000 0.000 0.000 -0.005 -0.003 0.014 0.000
H19 -2.146 -2.729 -1.119 0.000 0.000 0.000 0.008 0.003 0.002 0.000
H20 -2.230 -3.331 1.258 0.000 0.000 0.000 -0.005 -0.004 0.004 0.000

Sum of the work: 0.238 eV. Energy above the relaxed shape: 0.274 eV

O=C1N[C@@H](c2cccs2)[C@@H]1OC(F)(F)F:

atom x y z dx dy dz Fx Fy Fz work
O1 -0.324 -2.624 2.691 -0.028 0.005 -0.018 0.341 1.302 -1.068 -0.008
C2 -0.063 -1.669 1.971 -0.003 0.024 -0.031 -0.686 -2.235 1.911 0.055
N3 1.051 -0.936 1.799 -0.004 -0.001 0.030 0.789 1.122 -0.721 0.013
C4 0.441 0.074 0.886 0.027 0.023 -0.010 -0.489 -1.134 -0.171 0.019
C5 1.051 0.262 -0.469 0.011 0.019 -0.032 -0.193 -0.833 1.231 0.029
C6 1.049 1.385 -1.217 0.012 0.010 -0.013 -0.454 1.017 0.323 0.000
C7 1.680 1.186 -2.455 0.011 -0.001 0.007 0.660 0.782 -2.108 0.004
C8 2.169 -0.089 -2.654 0.029 -0.004 -0.034 -2.059 1.588 3.012 0.084
S9 1.793 -1.039 -1.276 -0.029 0.019 -0.027 0.394 -0.567 -0.065 0.010
C10 -0.853 -0.847 0.987 0.008 0.000 -0.004 -0.551 0.616 -0.576 0.001
O11 -2.029 -0.265 1.588 -0.022 -0.001 0.012 0.910 -0.214 -0.459 0.013
C12 -2.807 0.384 0.707 0.008 0.005 -0.007 -1.436 0.443 1.246 0.009
F13 -3.351 -0.407 -0.190 -0.022 0.028 0.017 0.013 -0.515 -0.635 0.013
F14 -2.169 1.350 0.055 0.001 0.000 0.003 0.084 0.177 0.034 0.000
F15 -3.843 0.919 1.407 -0.043 -0.002 0.009 1.160 -0.154 -0.541 0.027
H16 1.975 -0.982 2.216 -0.002 -0.013 0.044 -0.368 -0.085 -0.114 0.002
H17 0.237 1.013 1.359 -0.007 -0.002 -0.019 0.076 0.583 0.282 0.004
H18 0.582 2.305 -0.840 -0.009 0.002 0.037 0.376 -0.393 -0.470 0.011
H19 1.778 1.975 -3.238 0.000 0.017 -0.029 -0.071 -0.753 0.870 0.019
H20 2.677 -0.518 -3.415 0.006 -0.020 0.045 1.385 -0.968 -2.308 0.038
H21 -1.109 -1.372 0.053 -0.007 -0.004 -0.013 0.115 0.222 0.328 0.003

Sum of the work: 0.345 eV. Energy above the relaxed shape: 0.344 eV

C=Cc1cc(C#CC)n[nH]1:

atom x y z dx dy dz Fx Fy Fz work
C1 0.026 -2.752 2.690 0.032 0.087 -0.311 -0.430 -7.500 10.875 2.024
C2 -0.153 -1.562 2.636 0.000 0.000 0.000 -0.923 8.938 -3.277 0.000
C3 -0.034 -1.045 1.284 0.000 0.000 0.000 -0.142 1.704 -0.817 0.000
C4 -0.159 0.247 0.815 0.000 0.000 0.000 0.033 -0.154 -0.058 0.000
C5 0.059 0.158 -0.578 0.000 0.000 0.000 0.018 0.002 -0.106 0.000
C6 0.041 1.219 -1.528 0.000 0.000 0.000 0.005 -0.038 0.006 0.000
C7 0.018 2.140 -2.307 0.000 0.000 0.000 -0.004 0.004 -0.004 0.000
C8 -0.008 3.238 -3.265 0.000 0.000 0.000 -0.004 0.040 -0.013 0.000
N9 0.304 -1.102 -0.951 0.000 0.000 0.000 -0.007 0.094 -0.046 0.000
N10 0.241 -1.802 0.192 0.000 0.000 0.000 -0.041 0.108 0.137 0.000
H11 -0.112 -3.132 4.034 0.000 0.000 0.000 0.426 0.735 -3.695 0.000
H12 0.222 -3.624 2.293 0.000 0.000 0.000 1.017 -3.425 -3.210 0.000
H13 -0.381 -0.816 3.385 0.000 0.000 0.000 0.044 -0.479 0.225 0.000
H14 -0.376 1.128 1.390 0.000 0.000 0.000 -0.003 0.015 0.004 0.000
H15 -0.338 4.159 -2.785 0.000 0.000 0.000 0.005 -0.015 -0.009 0.000
H16 0.981 3.409 -3.684 0.000 0.000 0.000 -0.002 -0.005 0.007 0.000
H17 -0.691 3.018 -4.083 0.000 0.000 0.000 0.000 0.001 0.004 0.000
H18 0.393 -2.792 0.154 0.000 0.000 0.000 0.008 -0.026 -0.023 0.000

Sum of the work: 2.024 eV. Energy above the relaxed shape: 2.511 eV